Calculated conformers (isolated molecules, atoms numbered as in the SMILES, hydrogens last, ±0.4 kJ/mol):

**CC(C)c1cccc(NC(=O)CS)c1C(=O)N[C@@H]1CC[C@H](Cl)CO1**

conformer: shape, relative energy (kJ/mol)
- 1: C1-C2-C4-C5 83°; C7-C8-N9-C10 22°; C8-N9-C10-O11 -2°; N9-C10-C12-S13 54°; C10-C12-S13-H38 62°; N17 on C18 equatorial; Cl22 on C21 axial, 0.00
- 2: C1-C2-C4-C5 67°; C7-C8-N9-C10 -27°; C8-N9-C10-O11 5°; N9-C10-C12-S13 94°; C10-C12-S13-H38 57°; N17 on C18 equatorial; Cl22 on C21 axial; hydrogen bond N9-H···O16 1.98 Å, 3.05
- 3: C1-C2-C4-C5 -142°; C7-C8-N9-C10 -39°; C8-N9-C10-O11 9°; N9-C10-C12-S13 87°; C10-C12-S13-H38 58°; N17 on C18 equatorial; Cl22 on C21 axial; hydrogen bond N9-H···O16 2.10 Å, 13.15
- 4: C1-C2-C4-C5 -69°; C7-C8-N9-C10 18°; C8-N9-C10-O11 0°; N9-C10-C12-S13 -113°; C10-C12-S13-H38 -50°; hydrogen bond N9-H···O16 1.93 Å, 24.72
- 5: C1-C2-C4-C5 54°; C7-C8-N9-C10 27°; C8-N9-C10-O11 -4°; N9-C10-C12-S13 -95°; C10-C12-S13-H38 -55°; hydrogen bond N9-H···O16 1.97 Å, 26.42

**N[C@@H]1CO[C@H](C2CC2)C1**

- 1: H10-N1-C2-C3 51°; O4-C5-C6-C7 82°, 0.00
- 2: H10-N1-C2-C3 52°; O4-C5-C6-C7 81°, 0.83
- 3: H10-N1-C2-C3 67°; O4-C5-C6-C7 -40°, 1.87
- 4: H10-N1-C2-C3 173°; O4-C5-C6-C7 -39°, 2.85
- 5: H10-N1-C2-C3 -64°; O4-C5-C6-C7 84°, 3.06

**N[C@@H](F)C(=O)OCO**

- 1: H9-N1-C2-F3 59°; N1-C2-C4-O5 -32°; C2-C4-O6-C7 175°; C4-O6-C7-O8 68°; O6-C7-O8-H14 -74°; hydrogen bond O8-H···O5 2.23 Å, 0.00
- 2: H9-N1-C2-F3 -66°; N1-C2-C4-O5 -39°; C2-C4-O6-C7 179°; C4-O6-C7-O8 -68°; O6-C7-O8-H14 74°; hydrogen bond O8-H···O5 2.24 Å, 0.80